# Conformers of CC(=O)NS(=O)(=O)c1nocc1N(C)[C@@H]1CC[C@@H](Br)C1, computed (gas phase, atoms numbered as in the SMILES, hydrogens last, ±0.1 kcal/mol)

{"conformer": "1", "shape": "C1-C2-N4-S5 -26°; C2-N4-S5-O6 -180°; N4-S5-C8-N9 125°; C11-C12-N13-C14 96°; C12-N13-C15-C16 -57°", "relative_energy_kcal_per_mol": 0.00}
{"conformer": "2", "shape": "C1-C2-N4-S5 171°; C2-N4-S5-O6 -168°; N4-S5-C8-N9 -41°; C11-C12-N13-C14 -121°; C12-N13-C15-C16 -47°", "relative_energy_kcal_per_mol": 4.21}
{"conformer": "3", "shape": "C1-C2-N4-S5 -169°; C2-N4-S5-O6 -56°; N4-S5-C8-N9 21°; C11-C12-N13-C14 -101°; C12-N13-C15-C16 -51°", "relative_energy_kcal_per_mol": 4.34}
{"conformer": "4", "shape": "C1-C2-N4-S5 -171°; C2-N4-S5-O6 171°; N4-S5-C8-N9 28°; C11-C12-N13-C14 -101°; C12-N13-C15-C16 -47°", "relative_energy_kcal_per_mol": 4.36}